## Computed reaction enthalpies from bond strengths (isolated molecules, 298.15 K, bond dissociation enthalpies in kJ/mol, ±2 kJ/mol)

NCCC=Cc1cccc([N+](=O)[O-])c1 + F → O=[N+]([O-])c1cccc(C=CF)c1 + CCN: ΔH 56.4 kJ/mol
  broken: C-C in NCCC=Cc1cccc([N+](=O)[O-])c1 427.9, F-H in F 570.3
  formed: C-F in O=[N+]([O-])c1cccc(C=CF)c1 516.1, C-H in CCN 425.7

NCc1cccc(C=CCBr)c1 + Cl → ClCc1cccc(C=CCBr)c1 + N: ΔH -10.3 kJ/mol
  broken: C-N in NCc1cccc(C=CCBr)c1 307.3, Cl-H in Cl 431.1
  formed: C-Cl in ClCc1cccc(C=CCBr)c1 300.1, N-H in N 448.6

Nc1cccc(C=CCS)c1 + S → NS + SCC=Cc1ccccc1: ΔH 66.8 kJ/mol
  broken: N-C in Nc1cccc(C=CCS)c1 435.9, S-H in S 380.5
  formed: N-S in NS 278.6, C-H in SCC=Cc1ccccc1 471.0

O=C(O)CC=Cc1cccc(Cl)c1 + Br → Clc1cccc(C=CCBr)c1 + O=CO: ΔH 42.6 kJ/mol
  broken: C-C in O=C(O)CC=Cc1cccc(Cl)c1 306.2, Br-H in Br 364.7
  formed: C-Br in Clc1cccc(C=CCBr)c1 216.7, C-H in O=CO 411.6